**Conformers of CS(=O)(=O)c1cc(CC(=O)c2ccccc2)ccc1NN, computed (gas phase, atoms numbered as in the SMILES, hydrogens last, from a machine-learned potential, ±0.4 kJ/mol)**

| conformer | shape | energy above the lowest (kJ/mol) |
| --- | --- | --- |
| 1 | C1-S2-C5-C6 -105°; C6-C7-C8-C9 -127°; C7-C8-C9-O10 -103°; C8-C9-C11-C12 -179°; C18-C19-N20-N21 -16°; hydrogen bond N20-H···O3 2.00 Å | 0.00 |
| 2 | C1-S2-C5-C6 -104°; C6-C7-C8-C9 45°; C7-C8-C9-O10 -108°; C8-C9-C11-C12 0°; C18-C19-N20-N21 -15°; hydrogen bond N20-H···O3 1.99 Å | 3.85 |
| 3 | C1-S2-C5-C6 104°; C6-C7-C8-C9 -86°; C7-C8-C9-O10 0°; C8-C9-C11-C12 0°; C18-C19-N20-N21 15°; hydrogen bond N20-H···O3 2.00 Å | 3.85 |
| 4 | C1-S2-C5-C6 -102°; C6-C7-C8-C9 38°; C7-C8-C9-O10 -116°; C8-C9-C11-C12 8°; C18-C19-N20-N21 -17°; hydrogen bond N20-H···O3 1.98 Å | 4.01 |
| 5 | C1-S2-C5-C6 -103°; C6-C7-C8-C9 43°; C7-C8-C9-O10 -113°; C8-C9-C11-C12 -171°; C18-C19-N20-N21 -16°; hydrogen bond N20-H···O4 2.01 Å | 6.31 |